# Dissociation curves (calculated, gas phase, molecules kept rigid in the shapes that they have in contact, zero with the same shapes far apart, from a machine-learned potential, ±0.004 eV)

## CSC=S and acetone (CC(C)=O), S···C

{"distance_angstrom": 3.34, "energy_ev": -0.219}
{"distance_angstrom": 3.54, "energy_ev": -0.296}
{"distance_angstrom": 3.74, "energy_ev": -0.315}
{"distance_angstrom": 3.94, "energy_ev": -0.304}
{"distance_angstrom": 4.14, "energy_ev": -0.278}
{"distance_angstrom": 4.44, "energy_ev": -0.232}
{"distance_angstrom": 4.74, "energy_ev": -0.187}
{"distance_angstrom": 5.24, "energy_ev": -0.128}
{"distance_angstrom": 5.74, "energy_ev": -0.088}
{"distance_angstrom": 6.74, "energy_ev": -0.044}
{"distance_angstrom": 7.74, "energy_ev": -0.025}
{"distance_angstrom": 9.74, "energy_ev": -0.010}

## [SiH3]CBr and fluoromethane (CF), Si···F

{"distance_angstrom": 3.04, "energy_ev": -0.086}
{"distance_angstrom": 3.24, "energy_ev": -0.136}
{"distance_angstrom": 3.44, "energy_ev": -0.148}
{"distance_angstrom": 3.64, "energy_ev": -0.142}
{"distance_angstrom": 3.84, "energy_ev": -0.127}
{"distance_angstrom": 4.14, "energy_ev": -0.101}
{"distance_angstrom": 4.44, "energy_ev": -0.078}
{"distance_angstrom": 4.94, "energy_ev": -0.050}
{"distance_angstrom": 5.44, "energy_ev": -0.033}
{"distance_angstrom": 6.44, "energy_ev": -0.016}
{"distance_angstrom": 7.44, "energy_ev": -0.008}
{"distance_angstrom": 9.44, "energy_ev": -0.003}

## NC(=O)CC[SiH3] and ethylene (C=C), N···C

{"distance_angstrom": 3.06, "energy_ev": -0.086}
{"distance_angstrom": 3.26, "energy_ev": -0.153}
{"distance_angstrom": 3.46, "energy_ev": -0.169}
{"distance_angstrom": 3.66, "energy_ev": -0.160}
{"distance_angstrom": 3.86, "energy_ev": -0.141}
{"distance_angstrom": 4.16, "energy_ev": -0.109}
{"distance_angstrom": 4.46, "energy_ev": -0.082}
{"distance_angstrom": 4.96, "energy_ev": -0.049}
{"distance_angstrom": 5.46, "energy_ev": -0.030}
{"distance_angstrom": 6.46, "energy_ev": -0.012}
{"distance_angstrom": 7.46, "energy_ev": -0.006}
{"distance_angstrom": 9.46, "energy_ev": -0.002}